# Electron affinities of radicals, computed (isolated molecules, 298.15 K, from a machine-learned potential, ±2 kJ/mol)

{"radical": "[S]C1CCC(c2ccncc2)C1", "anion": "[S-]C1CCC(c2ccncc2)C1", "electron_affinity_kj_per_mol": 237.3}
{"radical": "[C]#CC1CC(S)C(=O)O1", "anion": "[C-]#CC1CC(S)C(=O)O1", "electron_affinity_kj_per_mol": 365.8}
{"radical": "C#CC1C[C](S)C(=O)O1", "anion": "C#CC1C[C-](S)C(=O)O1", "electron_affinity_kj_per_mol": 192.9}
{"radical": "C#CC1CC([S])C(=O)O1", "anion": "C#CC1CC([S-])C(=O)O1", "electron_affinity_kj_per_mol": 278.8}
{"radical": "[C]#CC=CN(C)CC(C)(C)C", "anion": "[C-]#CC=CN(C)CC(C)(C)C", "electron_affinity_kj_per_mol": 227.8}
{"radical": "[C]#Cc1ccc(C#C)nn1", "anion": "[C-]#Cc1ccc(C#C)nn1", "electron_affinity_kj_per_mol": 365.6}
{"radical": "Cc1oc(C#N)cc1[NH]", "anion": "Cc1oc(C#N)cc1[NH-]", "electron_affinity_kj_per_mol": 166.1}
{"radical": "[CH2]C(=O)NCNC(=O)c1cccc(C(C)=O)c1", "anion": "[CH2-]C(=O)NCNC(=O)c1cccc(C(C)=O)c1", "electron_affinity_kj_per_mol": 218.4}
{"radical": "CC(=O)[N]CNC(=O)c1cccc(C(C)=O)c1", "anion": "CC(=O)[N-]CNC(=O)c1cccc(C(C)=O)c1", "electron_affinity_kj_per_mol": 337.8}
{"radical": "CC(=O)NC[N]C(=O)c1cccc(C(C)=O)c1", "anion": "CC(=O)NC[N-]C(=O)c1cccc(C(C)=O)c1", "electron_affinity_kj_per_mol": 337.5}
{"radical": "[CH2]C(=O)c1cccc(C(=O)NCNC(C)=O)c1", "anion": "[CH2-]C(=O)c1cccc(C(=O)NCNC(C)=O)c1", "electron_affinity_kj_per_mol": 231.6}
{"radical": "[CH2]C(=O)OC1CCCC(CC)C1", "anion": "[CH2-]C(=O)OC1CCCC(CC)C1", "electron_affinity_kj_per_mol": 173.5}
{"radical": "COc1cccc(CC[O])c1", "anion": "COc1cccc(CC[O-])c1", "electron_affinity_kj_per_mol": 212.2}